**Effects of one substituent, computed (gas phase, 298.15 K, machine-learned potential, ±2 kJ/mol)**

Bond dissociation enthalpy

substituent,molecule,product,bond dissociation enthalpy (kJ/mol)
H,CSSCS(C)(=O)=O,CS[S] + [CH2]S(C)(=O)=O,255
ethyl,CCCSSCS(C)(=O)=O,CCCS[S] + [CH2]S(C)(=O)=O,256
dihydroxyboryl,CS(=O)(=O)CSSCB(O)O,[CH2]S(C)(=O)=O + OB(O)CS[S],258
dimethylphosphino,CP(C)CSSCS(C)(=O)=O,CP(C)CS[S] + [CH2]S(C)(=O)=O,258
propynyl,CC#CCSSCS(C)(=O)=O,CC#CCS[S] + [CH2]S(C)(=O)=O,259
hydroxymethyl,CS(=O)(=O)CSSCCO,[CH2]S(C)(=O)=O + OCCS[S],261
carboxy,CS(=O)(=O)CSSCC(=O)O,[CH2]S(C)(=O)=O + O=C(O)CS[S],264

substituent,molecule,product,bond dissociation enthalpy (kJ/mol)
hydroxy,CC(C)N1CCC(O)CC1,CC(C)N1[CH]CC(O)CC1 + [H],380
methylthio,CSC1CCN(C(C)C)CC1,CSC1C[CH]N(C(C)C)CC1 + [H],381
mercapto,CC(C)N1CCC(S)CC1,CC(C)N1[CH]CC(S)CC1 + [H],381
cyclopropyl,CC(C)N1CCC(C2CC2)CC1,CC(C)N1[CH]CC(C2CC2)CC1 + [H],381
phenyl,CC(C)N1CCC(c2ccccc2)CC1,CC(C)N1[CH]CC(c2ccccc2)CC1 + [H],381
cyano,CC(C)N1CCC(C#N)CC1,CC(C)N1[CH]CC(C#N)CC1 + [H],382
fluoro,CC(C)N1CCC(F)CC1,CC(C)N1[CH]CC(F)CC1 + [H],384
aminomethyl,CC(C)N1CCC(CN)CC1,CC(C)N1[CH]CC(CN)CC1 + [H],387

Proton affinity

substituent,molecule,product,proton affinity (kJ/mol)
chloro,N#CCCOCCl,N#CCC[OH+]CCl,742
H,COCCC#N,C[OH+]CCC#N,777
4-(trifluoromethyl)phenyl,N#CCCOCc1ccc(C(F)(F)F)cc1,N#CCC[OH+]Cc1ccc(C(F)(F)F)cc1,788
oxiranyl,N#CCCOCC1CO1,N#CCC[OH+]CC1CO1,809
cyclobutyl,N#CCCOCC1CCC1,N#CCC[OH+]CC1CCC1,810
allyl,C=CCCOCCC#N,C=CCC[OH+]CCC#N,811